**Calculated isomers of C6H7ClO4 (gas phase, 298.15 K, machine-learned potential, ±0.9 kJ/mol)**

isomer: ΔH relative to the lowest isomer listed (kJ/mol)
- CC(=O)O[C@H]1COC(=O)[C@@H]1Cl: 0.0
- CC(=O)O[C@H]1COC(=O)[C@H]1Cl: 3.6